# Enthalpies of homolysis (computed, gas phase, 298.15 K, ±0.5 kcal/mol)

## COC(=O)CC=CCC(C)C

bond	radicals formed	enthalpy of homolysis (kcal/mol)
C-C	[CH2]C=CCC(=O)OC + isopropyl radical, C[CH]C	73.8
C-C	CO[C]=O + [CH2]C=CCC(C)C	78.7
C-H	COC(=O)[CH]C=CCC(C)C + hydrogen atom, [H]	80.7
C-H	COC(=O)CC=C[CH]C(C)C + hydrogen atom, [H]	86.0
C-O	methyl radical, [CH3] + CC(C)CC=CCC([O])=O	87.2
C-C	C[CH]CC=CCC(=O)OC + methyl radical, [CH3]	88.8
C-C	[CH2]C(=O)OC + [CH]=CCC(C)C	97.1
C-H	COC(=O)CC=CC[C](C)C + hydrogen atom, [H]	97.6
C-H	[CH2]OC(=O)CC=CCC(C)C + hydrogen atom, [H]	99.6
C-O	methoxy radical, C[O] + CC(C)CC=CC[C]=O	99.9
C-C	[CH]=CCC(=O)OC + [CH2]C(C)C	101.7
C-H	[CH2]C(C)CC=CCC(=O)OC + hydrogen atom, [H]	101.8
C-H	COC(=O)CC=[C]CC(C)C + hydrogen atom, [H]	108.4
C-H	COC(=O)C[C]=CCC(C)C + hydrogen atom, [H]	110.0

## COC(=O)CC=CCC(F)(F)F

bond	radicals formed	enthalpy of homolysis (kcal/mol)
C-C	CO[C]=O + [CH2]C=CCC(F)(F)F	78.9
C-H	COC(=O)[CH]C=CCC(F)(F)F + hydrogen atom, [H]	81.9
C-C	[CH2]C=CCC(=O)OC + F[C](F)F	86.8
C-H	COC(=O)CC=C[CH]C(F)(F)F + hydrogen atom, [H]	88.2
C-O	methyl radical, [CH3] + [O]C(=O)CC=CCC(F)(F)F	88.3
C-C	[CH2]C(=O)OC + [CH]=CCC(F)(F)F	97.7
C-H	[CH2]OC(=O)CC=CCC(F)(F)F + hydrogen atom, [H]	99.6
C-O	methoxy radical, C[O] + O=[C]CC=CCC(F)(F)F	100.5
C-C	[CH]=CCC(=O)OC + [CH2]C(F)(F)F	104.4
C-H	COC(=O)C[C]=CCC(F)(F)F + hydrogen atom, [H]	110.0
C-H	COC(=O)CC=[C]CC(F)(F)F + hydrogen atom, [H]	110.4
C-F	COC(=O)CC=CC[C](F)F + fluorine atom, [F]	127.9

## COC(=O)CC=CCC1CC1

bond	radicals formed	enthalpy of homolysis (kcal/mol)
C-C	CO[C]=O + [CH2]C=CCC1CC1	78.6
C-H	COC(=O)[CH]C=CCC1CC1 + hydrogen atom, [H]	81.8
C-H	COC(=O)CC=C[CH]C1CC1 + hydrogen atom, [H]	83.7
C-C	[CH2]C=CCC(=O)OC + [CH]1CC1	84.1
C-O	methyl radical, [CH3] + [O]C(=O)CC=CCC1CC1	87.4
C-C	[CH2]C(=O)OC + [CH]=CCC1CC1	97.0
C-C	[CH]=CCC(=O)OC + [CH2]C1CC1	98.4
C-H	[CH2]OC(=O)CC=CCC1CC1 + hydrogen atom, [H]	99.4
C-O	methoxy radical, C[O] + O=[C]CC=CCC1CC1	99.9
C-H	COC(=O)CC=CC[C]1CC1 + hydrogen atom, [H]	106.6
C-H	COC(=O)CC=CCC1[CH]C1 + hydrogen atom, [H]	108.8
C-H	COC(=O)CC=[C]CC1CC1 + hydrogen atom, [H]	109.0
C-H	COC(=O)C[C]=CCC1CC1 + hydrogen atom, [H]	109.9

## COC(=O)CC=CCC=[N+]=[N-]

bond	radicals formed	enthalpy of homolysis (kcal/mol)
C-C	[CH2]C=CCC(=O)OC + [CH]=[N+]=[N-]	71.4
C-H	COC(=O)CC=C[CH]C=[N+]=[N-] + hydrogen atom, [H]	73.3
C-C	CO[C]=O + [CH2]C=CCC=[N+]=[N-]	78.8
C-H	COC(=O)[CH]C=CCC=[N+]=[N-] + hydrogen atom, [H]	81.4
C-C	[CH]=CCC(=O)OC + [CH2]C=[N+]=[N-]	82.8
C-O	methyl radical, [CH3] + [N-]=[N+]=CCC=CCC([O])=O	87.8
C-H	COC(=O)CC=CC[C]=[N+]=[N-] + hydrogen atom, [H]	95.9
C-C	[CH2]C(=O)OC + [CH]=CCC=[N+]=[N-]	97.2
C-H	[CH2]OC(=O)CC=CCC=[N+]=[N-] + hydrogen atom, [H]	99.6
C-O	methoxy radical, C[O] + [N-]=[N+]=CCC=CC[C]=O	100.2
C-H	COC(=O)C[C]=CCC=[N+]=[N-] + hydrogen atom, [H]	109.4
C-H	COC(=O)CC=[C]CC=[N+]=[N-] + hydrogen atom, [H]	109.7

## COC(=O)CC=CCCN

bond	radicals formed	enthalpy of homolysis (kcal/mol)
C-C	[CH2]C=CCC(=O)OC + [CH2]N	68.9
C-C	CO[C]=O + [CH2]C=CCCN	79.2
C-H	COC(=O)[CH]C=CCCN + hydrogen atom, [H]	81.9
C-N	[CH2]CC=CCC(=O)OC + amino radical, [NH2]	86.9
C-H	COC(=O)CC=C[CH]CN + hydrogen atom, [H]	87.3
C-O	methyl radical, [CH3] + NCCC=CCC([O])=O	87.4
C-H	COC(=O)CC=CC[CH]N + hydrogen atom, [H]	92.2
C-C	[CH2]C(=O)OC + [CH]=CCCN	97.5
C-H	[CH2]OC(=O)CC=CCCN + hydrogen atom, [H]	99.5
C-O	methoxy radical, C[O] + NCCC=CC[C]=O	100.3
N-H	COC(=O)CC=CCC[NH] + hydrogen atom, [H]	100.4
C-C	[CH]=CCC(=O)OC + [CH2]CN	102.5
C-H	COC(=O)CC=[C]CCN + hydrogen atom, [H]	107.8
C-H	COC(=O)C[C]=CCCN + hydrogen atom, [H]	109.5

## COC(=O)CC=CCCc1ccccc1

bond	radicals formed	enthalpy of homolysis (kcal/mol)
C-C	[CH2]C=CCC(=O)OC + benzyl radical, [CH2]c1ccccc1	64.5
C-C	CO[C]=O + [CH2]C=CCCc1ccccc1	80.1
C-H	COC(=O)[CH]C=CCCc1ccccc1 + hydrogen atom, [H]	82.0
C-H	COC(=O)CC=C[CH]Cc1ccccc1 + hydrogen atom, [H]	86.3
C-O	methyl radical, [CH3] + [O]C(=O)CC=CCCc1ccccc1	87.7
C-H	COC(=O)CC=CC[CH]c1ccccc1 + hydrogen atom, [H]	89.8
C-C	[CH2]C(=O)OC + [CH]=CCCc1ccccc1	98.3
C-H	[CH2]OC(=O)CC=CCCc1ccccc1 + hydrogen atom, [H]	99.6
C-O	methoxy radical, C[O] + O=[C]CC=CCCc1ccccc1	100.8
C-C	[CH]=CCC(=O)OC + [CH2]Cc1ccccc1	103.1
C-C	[CH2]CC=CCC(=O)OC + phenyl radical, [c]1ccccc1	104.4
C-H	COC(=O)CC=[C]CCc1ccccc1 + hydrogen atom, [H]	108.7
C-H	COC(=O)C[C]=CCCc1ccccc1 + hydrogen atom, [H]	110.1
C-H	COC(=O)CC=CCCc1[c]cccc1 + hydrogen atom, [H]	112.4
C-H	COC(=O)CC=CCCc1c[c]ccc1 + hydrogen atom, [H]	112.4
C-H	COC(=O)CC=CCCc1cc[c]cc1 + hydrogen atom, [H]	112.6